Computed reaction energies (isolated molecules, 298.15 K, machine-learned potential, ±4 kJ/mol)

{"reaction": "NC(C(=O)NCC1CC1)c1ccc([N+](=O)[O-])cc1 + hydrogen ([H][H]) -> CCCCNC(=O)C(N)c1ccc([N+](=O)[O-])cc1", "type": "opening of the three-membered ring with hydrogen", "heat_of_reaction_kj_per_mol": -157.4, "delta_g_kj_per_mol": -121.3, "log10_k": 21.2}
{"reaction": "NC(C(=O)NCC1CO1)c1ccc(Cl)cc1 + chlorine (ClCl) -> NC(C(=O)NCC1CO1)c1ccc(Cl)cc1Cl + hydrogen chloride (Cl)", "type": "chlorination of the aromatic ring", "heat_of_reaction_kj_per_mol": -111.9, "delta_g_kj_per_mol": -110.8, "log10_k": 19.4}
{"reaction": "NC(C(=O)NCC=O)C1CC1 + methane (C) -> acetaldehyde (CC=O) + CNC(=O)C(N)C1CC1", "type": "exchange of groups with methane", "heat_of_reaction_kj_per_mol": 16.5, "delta_g_kj_per_mol": 4.0, "log10_k": -0.7}